**Conformers, calculated (isolated molecules, atoms numbered as in the SMILES, hydrogens last, machine-learned potential, ±0.4 kJ/mol)**

C1C[C@@H]2SCOC[C@H]2S1:

conformer	shape	ΔE (kJ/mol)
1	C2 on C3 equatorial; S9 on C8 equatorial	0.00
2	differs in other angles	21.62

C1C[C@H]2SCS[C@H]2CCN1:

conformer	shape	ΔE (kJ/mol)
1	differs in other angles	0.00
2	differs in other angles	0.93
3	differs in other angles	9.55
4	differs in other angles	24.17

C1C[C@H]2c3n[nH]nc3C[C@H]2CO1:

conformer	shape	ΔE (kJ/mol)
1	C4 on C3 equatorial; C9 on C10 axial	0.00
2	differs in other angles	12.78
3	differs in other angles	13.80

C1C[C@@H]2Sc3n[nH]nc3[C@H]12:

conformer	shape	ΔE (kJ/mol)
1	differs in other angles	0.00
2	differs in other angles	7.20

C1C[C@H]2c3snnc3CC[C@H]2N1:

conformer	shape	ΔE (kJ/mol)
1	differs in other angles	0.00
2	differs in other angles	2.48
3	differs in other angles	4.88

C1CCC(C[C@]23CCCCCC[C@@H]2CCCC3)CC1:

conformer	shape	ΔE (kJ/mol)
1	C3-C4-C5-C6 169°; C4-C5-C6-C7 -41°	0.00
2	C3-C4-C5-C6 -151°; C4-C5-C6-C7 -61°	0.71
3	C3-C4-C5-C6 -173°; C4-C5-C6-C7 -78°	2.65
4	C3-C4-C5-C6 87°; C4-C5-C6-C7 -65°	9.79
5	C3-C4-C5-C6 157°; C4-C5-C6-C7 -151°; C5 on C4 equatorial; C5 on C6 axial; C7 on C6 equatorial; C12 on C13 equatorial	9.95